Deprotonation enthalpies (computed, isolated molecules, 298.15 K, ±0.02 eV)

CC(=O)C1CC(Cl)OC1=O

ion formed	atom	deprotonation enthalpy (eV)
CC(=O)[C-]1CC(Cl)OC1=O	C	14.356
[CH2-]C(=O)C1CC(Cl)OC1=O	C	15.221

CC(=O)C1CC(N(C)C)C(=O)O1

ion formed	atom	deprotonation enthalpy (eV)
[CH2-]C(=O)C1CC(N(C)C)C(=O)O1	C	15.267
CC(=O)[C-]1CC(N(C)C)C(=O)O1	C	15.426
CC(=O)C1C[C-](N(C)C)C(=O)O1	C	15.544

CC(=O)C1CC(N)C(=O)O1

ion formed	atom	deprotonation enthalpy (eV)
[CH2-]C(=O)C1CC(N)C(=O)O1	C	15.130
CC(=O)[C-]1CC(N)C(=O)O1	C	15.425
CC(=O)C1C[C-](N)C(=O)O1	C	15.590
CC(=O)C1CC([NH-])C(=O)O1	N	16.202

CC(=O)C1CC(N)OC1=O

ion formed	atom	deprotonation enthalpy (eV)
CC(=O)[C-]1CC(N)OC1=O	C	14.709
[CH2-]C(=O)C1CC(N)OC1=O	C	15.268

CC(=O)C1CC(S(C)(=O)=O)C(=O)O1

ion formed	atom	deprotonation enthalpy (eV)
CC(=O)C1C[C-](S(C)(=O)=O)C(=O)O1	C	14.515
[CH2-]C(=O)C1CC(S(C)(=O)=O)C(=O)O1	C	14.950
CC(=O)[C-]1CC(S(C)(=O)=O)C(=O)O1	C	15.217
[CH2-]S(=O)(=O)C1CC(C(C)=O)OC1=O	C	15.317

CC(=O)C1CC(S)C(=O)O1

ion formed	atom	deprotonation enthalpy (eV)
CC(=O)C1CC([S-])C(=O)O1	S	14.440
CC(=O)C1C[C-](S)C(=O)O1	C	15.112
[CH2-]C(=O)C1CC(S)C(=O)O1	C	15.124
CC(=O)[C-]1CC(S)C(=O)O1	C	15.288

CC(=O)C1CC([N+](=O)[O-])OC1=O

ion formed	atom	deprotonation enthalpy (eV)
CC(=O)[C-]1CC([N+](=O)[O-])OC1=O	C	14.174
[CH2-]C(=O)C1CC([N+](=O)[O-])OC1=O	C	15.065
CC(=O)C1C[C-]([N+](=O)[O-])OC1=O	C	15.120

CC(=O)C1CC(c2ccccc2)C(=O)O1

ion formed	atom	deprotonation enthalpy (eV)
CC(=O)C1C[C-](c2ccccc2)C(=O)O1	C	14.775
[CH2-]C(=O)C1CC(c2ccccc2)C(=O)O1	C	15.237
CC(=O)[C-]1CC(c2ccccc2)C(=O)O1	C	15.329

CC(=O)C1CC(c2ccccc2)OC1=O

ion formed	atom	deprotonation enthalpy (eV)
CC(=O)[C-]1CC(c2ccccc2)OC1=O	C	14.613
[CH2-]C(=O)C1CC(c2ccccc2)OC1=O	C	15.383

CC(=O)NC1CC(Br)C(=O)O1

ion formed	atom	deprotonation enthalpy (eV)
CC(=O)[N-]C1CC(Br)C(=O)O1	N	14.696
CC(=O)NC1C[C-](Br)C(=O)O1	C	15.171
[CH2-]C(=O)NC1CC(Br)C(=O)O1	C	15.652

CC(=O)NC1CC(C#N)OC1=O

ion formed	atom	deprotonation enthalpy (eV)
CC(=O)[N-]C1CC(C#N)OC1=O	N	14.716
CC(=O)N[C-]1CC(C#N)OC1=O	C	14.925
CC(=O)NC1C[C-](C#N)OC1=O	C	15.430
[CH2-]C(=O)NC1CC(C#N)OC1=O	C	15.540

CC(=O)NC1CC(C(=O)O)C(=O)O1

ion formed	atom	deprotonation enthalpy (eV)
CC(=O)NC1CC(C(=O)[O-])C(=O)O1	O	13.913
CC(=O)NC1C[C-](C(=O)O)C(=O)O1	C	14.236
CC(=O)[N-]C1CC(C(=O)O)C(=O)O1	N	14.398
[CH2-]C(=O)NC1CC(C(=O)O)C(=O)O1	C	15.396